Calculated positions (Å), relaxed molecules. Atoms in the order of the SMILES, hydrogens last

18
C8H10
C -1.258 -0.697 -2.083
C -0.549 -1.395 -0.923
C 0.033 -0.408 0.052
C 1.327 0.082 -0.119
C 1.853 1.030 0.752
C 1.087 1.503 1.811
C -0.204 1.021 1.993
C -0.724 0.073 1.119
H -0.565 -0.056 -2.625
H -1.673 -1.422 -2.783
H -2.071 -0.072 -1.715
H -1.253 -2.047 -0.404
H 0.246 -2.031 -1.313
H 1.929 -0.286 -0.941
H 2.860 1.395 0.605
H 1.495 2.237 2.492
H -0.805 1.379 2.818
H -1.730 -0.302 1.267

SMILES: CCc1ccccc1

17
C6H9NO
C -2.797 2.011 -0.085
C -2.067 0.946 0.242
C -0.653 1.014 0.744
C 0.300 0.382 -0.223
C 1.050 -0.695 0.046
C 1.941 -1.262 -0.949
N 2.706 -2.284 -0.818
O 2.596 -2.844 0.464
H -2.402 3.013 0.011
H -3.808 1.908 -0.455
H -2.487 -0.046 0.128
H -0.573 0.507 1.707
H -0.381 2.061 0.896
H 0.355 0.831 -1.211
H 1.010 -1.167 1.017
H 1.997 -0.802 -1.928
H 3.212 -3.576 0.414

SMILES: C=CC/C=C/C=N\O